## Acidities, computed (gas phase, 298.15 K, machine-learned potential, ±0.4 kcal/mol)

### COCC(C)CC#N

| ion formed | atom | deprotonation enthalpy (kcal/mol) |
| --- | --- | --- |
| COCC(C)[CH-]C#N | C | 372.5 |

### O=CCNCO

| ion formed | atom | deprotonation enthalpy (kcal/mol) |
| --- | --- | --- |
| O=C[CH-]NCO | C | 349.6 |
| O=CCNC[O-] | O | 365.9 |
| O=CC[N-]CO | N | 371.6 |